## Reaction enthalpies from bond strengths (computed, isolated molecules, 298.15 K, bond dissociation enthalpies in kcal/mol, from a machine-learned potential, ±0.5 kcal/mol)

COc1cscc1C + hydrogen, [H][H] → methane, C + COc1ccsc1; broken C-C in COc1cscc1C 108.1, H-H in hydrogen, [H][H] 104.1; formed C-H in methane, C 104.7, C-H in COc1ccsc1 116.7; ΔH 212.2 - 221.4 = -9.2 kcal/mol